Calculated bonds broken and formed (isolated molecules, 298.15 K, bond dissociation enthalpies in kJ/mol, machine-learned potential, ±2 kJ/mol):

C=CC(C)(C)CC(=O)O + Cl → C=CC(C)(C)Cl + CC(=O)O; broken C-C in C=CC(C)(C)CC(=O)O 285, Cl-H in Cl 431; formed C-Cl in C=CC(C)(C)Cl 293, C-H in CC(=O)O 413; ΔH 716 - 706 = 10 kJ/mol